**Isomers, computed (gas phase, 298.15 K)**

C7H10OS (±0.19 kcal/mol):

isomer              enthalpy above the lowest of these (kcal/mol)
C=C/C=C(\C)C(=O)SC  0.0
C=C/C=C(/C)C(=O)SC  1.7

C7H14O2 (±0.4 kcal/mol):

isomer               enthalpy above the lowest of these (kcal/mol)
C=C(C)C[C@@H](O)COC  0.0
OCCOCC1CCC1          8.4

C4H9BO3 (±0.18 kcal/mol):

isomer                  enthalpy above the lowest of these (kcal/mol)
OC[C@@H]1C[C@@H]1B(O)O  0.0
OC[C@@H]1C[C@H]1B(O)O   0.2